Reaction thermochemistry (calculated, isolated molecules, 298.15 K, ±1.8 to 4 kJ/mol)

reaction: type | ΔH (kJ/mol) | ΔG (kJ/mol)
- NC1CCC(=O)C(Cc2ccccc2)C1 + hydrogen cyanide, C#N -> N#CC1(O)CCC(N)CC1Cc1ccccc1: addition of hydrogen cyanide to the carbonyl group | -56.3 | -6.8
- NC1CCC(=O)C(Cc2ccccc2)C1 + methane, C -> CC1CC(N)CCC1=O + toluene, Cc1ccccc1: exchange of groups with methane | 14.6 | 1.6
- NC1CCC(=O)C(Cc2ccccc2)C1 + chlorine, ClCl -> NC1CCC(=O)C(Cc2cccc(Cl)c2)C1 + hydrogen chloride, Cl: chlorination of the aromatic ring | -123.2 | -120.5
- NC1CCC(=O)C(Cc2ccccc2)C1 + nitric acid, O[N+](=O)[O-] -> NC1CCC(=O)C(Cc2cccc([N+](=O)[O-])c2)C1 + water, O: nitration of the aromatic ring with nitric acid | -129.2 | -120.4
- NC1CCC(=O)C(Cc2ccccc2)C1 + chlorine, ClCl -> NC1CCC(=O)C(Cc2ccc(Cl)cc2)C1 + hydrogen chloride, Cl: chlorination of the aromatic ring | -123.5 | -120.4
- NC1CCC(=O)C(Cc2ccccc2)C1 + water, O -> NC1CCC(O)(O)C(Cc2ccccc2)C1: hydration of the carbonyl group | -27.0 | 23.8
- NC1CCC(=O)C(Cc2ccccc2)C1 + hydroxylamine, NO -> NC1CCC(=NO)C(Cc2ccccc2)C1 + water, O: oxime formation | -43.1 | -36.6
- NC1CCC(=O)C(Cc2ccccc2)C1 + nitric acid, O[N+](=O)[O-] -> NC1CCC(=O)C(Cc2ccccc2[N+](=O)[O-])C1 + water, O: nitration of the aromatic ring with nitric acid | -117.8 | -109.7
- CS(=O)(=O)c1cnccc1Cl + nitric acid, O[N+](=O)[O-] -> CS(=O)(=O)c1c(Cl)ccnc1[N+](=O)[O-] + water, O: nitration of the aromatic ring with nitric acid | -81.7 | -75.0
- CS(=O)(=O)c1cnccc1Cl + chlorine, ClCl -> O=S(=O)(CCl)c1cnccc1Cl + hydrogen chloride, Cl: chlorination of a saturated carbon | -95.7 | -92.8
- CS(=O)(=O)c1cnccc1Cl + nitric acid, O[N+](=O)[O-] -> CS(=O)(=O)c1cnc([N+](=O)[O-])cc1Cl + water, O: nitration of the aromatic ring with nitric acid | -106.2 | -100.6
- CS(=O)(=O)c1cnccc1Cl + chlorine, ClCl -> CS(=O)(=O)c1cncc(Cl)c1Cl + hydrogen chloride, Cl: chlorination of the aromatic ring | -108.0 | -105.7
- CS(=O)(=O)c1cnccc1Cl + chlorine, ClCl -> CS(=O)(=O)c1c(Cl)ccnc1Cl + hydrogen chloride, Cl: chlorination of the aromatic ring | -90.2 | -87.3
- COC(F)Cl + water, O -> COC(O)F + hydrogen chloride, Cl: exchange of chlorine for hydroxyl | -25.3 | -22.5
- COC(F)Cl + chlorine, ClCl -> FC(Cl)OCCl + hydrogen chloride, Cl: chlorination of a saturated carbon | -115.6 | -112.2
- COC(F)Cl + chlorine, ClCl -> COC(F)(Cl)Cl + hydrogen chloride, Cl: chlorination of a saturated carbon | -106.9 | -103.1
- C=CC(CC#N)CC(C=C)c1ccc(F)cc1 + 1,3-butadiene, C=CC=C -> C=CC(CC(CC#N)C1CC=CCC1)c1ccc(F)cc1: Diels-Alder reaction with 1,3-butadiene | -157.4 | -93.1
- C=CC(CC#N)CC(C=C)c1ccc(F)cc1 + hydrogen chloride, Cl -> C=CC(CC#N)CC(CCCl)c1ccc(F)cc1: addition of hydrogen chloride to the C=C bond | -64.0 | -17.5
- C=CC(CC#N)CC(C=C)c1ccc(F)cc1 + water, O -> C=CC(CC(N)=O)CC(C=C)c1ccc(F)cc1: addition of water to the C≡N bond | -66.8 | -19.4
- C=CC(CC#N)CC(C=C)c1ccc(F)cc1 + nitric acid, O[N+](=O)[O-] -> C=CC(CC#N)CC(C=C)c1ccc(F)cc1[N+](=O)[O-] + water, O: nitration of the aromatic ring with nitric acid | -101.9 | -93.6
- C=CC(CC#N)CC(C=C)c1ccc(F)cc1 + hydrogen, [H][H] -> C=CC(CC(CC)CC#N)c1ccc(F)cc1: hydrogenation of the C=C bond | -123.3 | -86.9
- C=CC(CC#N)CC(C=C)c1ccc(F)cc1 + hydrogen, [H][H] -> C=CC(CC#N)CC(CC)c1ccc(F)cc1: hydrogenation of the C=C bond | -124.7 | -88.4
- C=CC(CC#N)CC(C=C)c1ccc(F)cc1 + chlorine, ClCl -> C=CC(CC(C=C)C(Cl)C#N)c1ccc(F)cc1 + hydrogen chloride, Cl: chlorination of a saturated carbon | -95.6 | -94.0
- C=CC(CC#N)CC(C=C)c1ccc(F)cc1 + 1,3-butadiene, C=CC=C -> C=CC(CC#N)CC(c1ccc(F)cc1)C1CC=CCC1: Diels-Alder reaction with 1,3-butadiene | -166.8 | -104.2